## Proton affinities, calculated (isolated molecules, 298.15 K, ±1.9 kJ/mol)

### Oc1c[nH]c(Br)n1

ion formed,atom,proton affinity (kJ/mol)
Oc1c[nH]c(Br)[nH+]1,N,911
[OH2+]c1c[nH]c(Br)n1,O,731

### CC(C)(C)C=S

ion formed,atom,proton affinity (kJ/mol)
CC(C)(C)C=[SH+],S,834

### OCCc1cncnc1

ion formed,atom,proton affinity (kJ/mol)
OCCc1cnc[nH+]c1,N,922
[OH2+]CCc1cncnc1,O,766

### OB(O)N1CCCN1

ion formed,atom,proton affinity (kJ/mol)
OB(O)N1CCC[NH2+]1,N,926
OB(O)[NH+]1CCCN1,N,898
OB([OH2+])N1CCCN1,O,785

### C=CC=C(C=O)CCO

ion formed,atom,proton affinity (kJ/mol)
C=CC=C(C=[OH+])CCO,O,901

### C1CC2NCSC2N1

ion formed,atom,proton affinity (kJ/mol)
C1CC2NCSC2[NH2+]1,N,947
C1CC2[NH2+]CSC2N1,N,925

### CCOc1ccon1

ion formed,atom,proton affinity (kJ/mol)
CCOc1cco[nH+]1,N,879
CC[OH+]c1ccon1,O,742

### CCCCC(C)C(N)=O

ion formed,atom,proton affinity (kJ/mol)
CCCCC(C)C(N)=[OH+],O,890

### CC#CC(=O)C=CCO

ion formed,atom,proton affinity (kJ/mol)
CC#CC(=[OH+])C=CCO,O,895

### CSCC(=O)CBr

ion formed,atom,proton affinity (kJ/mol)
CSCC(=[OH+])CBr,O,834
C[SH+]CC(=O)CBr,S,831

### CSCC=CCC(N)=O

ion formed,atom,proton affinity (kJ/mol)
CSCC=CCC(N)=[OH+],O,929
C[SH+]CC=CCC(N)=O,S,879

### CS(=O)(=O)C=C=O

ion formed,atom,proton affinity (kJ/mol)
CS(=O)(=[OH+])C=C=O,O,784
CS(=O)(=O)C=C=[OH+],O,624